Tautomers (computed, isolated molecules, 298.15 K, ±0.4 to 1 kcal/mol)

tautomer A,tautomer B,ΔH (A to B) (kcal/mol),ΔG (A to B) (kcal/mol),B at equilibrium (%)
C=COc1c(CC(=O)c2ncno2)c(C(F)(F)Cl)nc2nnsc12,C=COc1c(C=C(O)c2ncno2)c(C(F)(F)Cl)nc2nnsc12,4.5,4.8,<1
C=COc1c(CC(=O)c2ncno2)c(C(F)(F)Cl)nc2nnsc12,C=COc1c2c(nc(C(F)(F)Cl)c1=CC(=O)c1ncno1)=NNS2,35.6,35.5,<1
C=Cc1[nH]cnc1Br,CC=C1N=CN=C1Br,8.6,8.5,<1
C=Cc1[nH]cnc1Br,C=Cc1nc[nH]c1Br,1.3,1.4,8